**Computed isomers (gas phase, 298.15 K, from a machine-learned potential, ±0.2 kcal/mol)**

**C8H13NO3**

isomer                 relative enthalpy (kcal/mol)
COC(=O)C/C=C\C(=O)CCN  1.2
COC(=O)C/C=C/C(=O)CCN  0.0

**C10H18BN5O5**

isomer                                       relative enthalpy (kcal/mol)
C[C@@H](Oc1nncc(N(/C=N\O)OC(C)(C)C)n1)B(O)O  3.1
C[C@@H](Oc1nncc(N(/C=N/O)OC(C)(C)C)n1)B(O)O  0.0

**C8H10N2O**

isomer                relative enthalpy (kcal/mol)
N#CCC(=O)/N=C\C1CCC1  0.4
N#CCC(=O)/N=C/C1CCC1  0.0

**C7H9NO**

isomer                 relative enthalpy (kcal/mol)
C#C[C@@H](C=C)O/C=C/N  3.5
C#C[C@@H](C=C)O/C=C\N  0.0